Bond dissociation enthalpies (computed, gas phase, 298.15 K, some bonds left out, machine-learned potential, ±0.5 kcal/mol):

Cc1cncn1C(F)F

bond: radicals formed, bond dissociation enthalpy (kcal/mol)
- C-H: [CH2]c1cncn1C(F)F + [H], 89.1
- C-H: Cc1cncn1[C](F)F + [H], 102.4
- C-C: [CH3] + FC(F)n1[c]cnc1, 113.2
- C-H: Cc1cn[c]n1C(F)F + [H], 116.3
- C-H: Cc1[c]ncn1C(F)F + [H], 117.9
- C-F: Cc1cncn1[CH]F + [F], 119.0

Fc1ccc(Cl)o1

- C-Cl: Fc1cc[c]o1 + [Cl], 101.3
- C-H: Fc1c[c]c(Cl)o1 + [H], 121.3
- C-H: Fc1[c]cc(Cl)o1 + [H], 122.0
- C-F: [F] + Clc1cc[c]o1, 130.3